Effects of one substituent, computed (gas phase, 298.15 K, machine-learned potential, ±0.02 eV):

Bond dissociation enthalpy:

substituent: molecule; product; bond dissociation enthalpy (eV)
bromo: CC(=O)NCC(C)CBr; CC(=O)NC[CH]CBr + [CH3]; 3.775
methylsulfonyl: CC(=O)NCC(C)CS(C)(=O)=O; CC(=O)NC[CH]CS(C)(=O)=O + [CH3]; 3.804
carboxy: CC(=O)NCC(C)CC(=O)O; CC(=O)NC[CH]CC(=O)O + [CH3]; 3.825
methylthio: CSCC(C)CNC(C)=O; CSC[CH]CNC(C)=O + [CH3]; 3.830
aminomethyl: CC(=O)NCC(C)CCN; CC(=O)NC[CH]CCN + [CH3]; 3.832
acetoxy: CC(=O)NCC(C)COC(C)=O; CC(=O)NC[CH]COC(C)=O + [CH3]; 3.840
carbamoyl: CC(=O)NCC(C)CC(N)=O; CC(=O)NC[CH]CC(N)=O + [CH3]; 3.847
trifluoromethyl: CC(=O)NCC(C)CC(F)(F)F; CC(=O)NC[CH]CC(F)(F)F + [CH3]; 3.850
acetyl: CC(=O)CC(C)CNC(C)=O; CC(=O)C[CH]CNC(C)=O + [CH3]; 3.859
dimethylamino: CC(=O)NCC(C)CN(C)C; CC(=O)NC[CH]CN(C)C + [CH3]; 3.864
chloro: CC(=O)NCC(C)CCl; CC(=O)NC[CH]CCl + [CH3]; 3.868
vinyl: C=CCC(C)CNC(C)=O; C=CC[CH]CNC(C)=O + [CH3]; 3.872
methoxycarbonyl: COC(=O)CC(C)CNC(C)=O; COC(=O)C[CH]CNC(C)=O + [CH3]; 3.901
nitro: CC(=O)NCC(C)C[N+](=O)[O-]; CC(=O)NC[CH]C[N+](=O)[O-] + [CH3]; 3.915
fluoro: CC(=O)NCC(C)CF; CC(=O)NC[CH]CF + [CH3]; 3.928
amino: CC(=O)NCC(C)CN; CC(=O)NC[CH]CN + [CH3]; 3.930
hydroxy: CC(=O)NCC(C)CO; CC(=O)NC[CH]CO + [CH3]; 3.933
methoxy: COCC(C)CNC(C)=O; COC[CH]CNC(C)=O + [CH3]; 3.938
ethynyl: C#CCC(C)CNC(C)=O; C#CC[CH]CNC(C)=O + [CH3]; 3.950
acetamido: CC(=O)NCC(C)CNC(C)=O; CC(=O)NC[CH]CNC(C)=O + [CH3]; 3.963

phenyl: CC(=O)C1CN(c2ccccc2)CCO1; CC(=O)C1CN(c2ccccc2)[CH]CO1 + [H]; 3.959
tert-butyl: CC(=O)C1CN(C(C)(C)C)CCO1; CC(=O)C1CN(C(C)(C)C)[CH]CO1 + [H]; 3.989
H: CC(=O)C1CNCCO1; CC(=O)C1CN[CH]CO1 + [H]; 3.995
vinyl: C=CN1CCOC(C(C)=O)C1; C=CN1[CH]COC(C(C)=O)C1 + [H]; 4.023
ethyl: CCN1CCOC(C(C)=O)C1; CCN1[CH]COC(C(C)=O)C1 + [H]; 4.031
cyclopropyl: CC(=O)C1CN(C2CC2)CCO1; CC(=O)C1CN(C2CC2)[CH]CO1 + [H]; 4.053
carbamoyl: CC(=O)C1CN(C(N)=O)CCO1; CC(=O)C1CN(C(N)=O)[CH]CO1 + [H]; 4.074
amino: CC(=O)C1CN(N)CCO1; CC(=O)C1CN(N)[CH]CO1 + [H]; 4.075
hydroxymethyl: CC(=O)C1CN(CO)CCO1; CC(=O)C1CN(CO)[CH]CO1 + [H]; 4.088
ethynyl: C#CN1CCOC(C(C)=O)C1; C#CN1[CH]COC(C(C)=O)C1 + [H]; 4.093
methoxycarbonyl: COC(=O)N1CCOC(C(C)=O)C1; COC(=O)N1[CH]COC(C(C)=O)C1 + [H]; 4.100
nitro: CC(=O)C1CN([N+](=O)[O-])CCO1; CC(=O)C1CN([N+](=O)[O-])[CH]CO1 + [H]; 4.103
methylthio: CSN1CCOC(C(C)=O)C1; CSN1[CH]COC(C(C)=O)C1 + [H]; 4.116
dimethylamino: CC(=O)C1CN(N(C)C)CCO1; CC(=O)C1CN(N(C)C)[CH]CO1 + [H]; 4.130
methylsulfonyl: CC(=O)C1CN(S(C)(=O)=O)CCO1; CC(=O)C1CN(S(C)(=O)=O)[CH]CO1 + [H]; 4.142
cyano: CC(=O)C1CN(C#N)CCO1; CC(=O)C1CN(C#N)[CH]CO1 + [H]; 4.153
methoxy: CON1CCOC(C(C)=O)C1; CON1[CH]COC(C(C)=O)C1 + [H]; 4.167
hydroxy: CC(=O)C1CN(O)CCO1; CC(=O)C1CN(O)[CH]CO1 + [H]; 4.175
trifluoromethyl: CC(=O)C1CN(C(F)(F)F)CCO1; CC(=O)C1CN(C(F)(F)F)[CH]CO1 + [H]; 4.176
acetoxy: CC(=O)ON1CCOC(C(C)=O)C1; CC(=O)ON1[CH]COC(C(C)=O)C1 + [H]; 4.327

Proton affinity:

substituent: molecule; product; proton affinity (eV)
nitro: O=[N+]([O-])CSSCCO; O=[N+]([O-])CS[SH+]CCO; 8.230
H: CSSCCO; CS[SH+]CCO; 8.556
phenyl: OCCSSCc1ccccc1; OCC[SH+]SCc1ccccc1; 8.638
2-furyl: OCCSSCc1ccco1; OCC[SH+]SCc1ccco1; 8.650
2-thienyl: OCCSSCc1cccs1; OCC[SH+]SCc1cccs1; 8.673
phenoxy: OCCSSCOc1ccccc1; OCC[SH+]SCOc1ccccc1; 8.702